**Reaction energies (calculated, isolated molecules, 298.15 K, from a machine-learned potential, ±0.8 kcal/mol)**

reaction: type; reaction enthalpy (kcal/mol)
CSc1cccc2ccc(NC(C)=O)cc12 + chlorine, ClCl ⇌ CC(=O)Nc1ccc2cccc(SCCl)c2c1 + hydrogen chloride, Cl: chlorination of a saturated carbon; -27.8
CSc1cccc2ccc(NC(C)=O)cc12 + chlorine, ClCl ⇌ CSc1c(Cl)ccc2ccc(NC(C)=O)cc12 + hydrogen chloride, Cl: chlorination of the aromatic ring; -27.9
C=CC(Br)CC(C=C)CN + methane, C ⇌ ethylene, C=C + C=CC(Br)CC(C)CN: exchange of groups with methane; 6.8
C=CC(Br)CC(C=C)CN + water, O ⇌ C=CC(Br)CC(CN)C(C)O: addition of water to the C=C bond; -9.8